**Bond dissociation enthalpies (calculated, isolated molecules, 298.15 K, ±2 kJ/mol)**

**NCc1coc(C=O)n1**

bond: radicals formed | bond dissociation enthalpy (kJ/mol)
- C-N: [NH2] (amino radical) + [CH2]c1coc(C=O)n1 | 315.4
- C-H: N[CH]c1coc(C=O)n1 + [H] (hydrogen atom) | 340.6
- C-H: NCc1coc([C]=O)n1 + [H] (hydrogen atom) | 388.8
- N-H: [NH]Cc1coc(C=O)n1 + [H] (hydrogen atom) | 423.1
- C-C: NCc1co[c]n1 + [CH]=O (formyl radical) | 427.1
- C-C: [CH2]N + O=Cc1n[c]co1 | 434.9
- C-H: NCc1[c]oc(C=O)n1 + [H] (hydrogen atom) | 507.7

**NCc1coc(Cl)n1**

- C-N: [NH2] (amino radical) + [CH2]c1coc(Cl)n1 | 312.8
- C-H: N[CH]c1coc(Cl)n1 + [H] (hydrogen atom) | 339.1
- C-Cl: NCc1co[c]n1 + [Cl] (chlorine atom) | 415.7
- N-H: [NH]Cc1coc(Cl)n1 + [H] (hydrogen atom) | 422.7
- C-C: [CH2]N + Clc1n[c]co1 | 436.7
- C-H: NCc1[c]oc(Cl)n1 + [H] (hydrogen atom) | 509.8